Bond lengths and angles, computed (isolated molecules, atoms numbered as in the SMILES, hydrogens last)

CC(=O)[C@@]1(NN)[C@H](N)NC[C@@H]1C(C)(C)C

bond: length (Å)
C1-C2: 1.507
C2=O3: 1.216
C2-C4: 1.536
C4-N5: 1.454
N5-N6: 1.442
C4-C7: 1.572
C7-N8: 1.453
C7-N9: 1.455
N9-C10: 1.457
C10-C11: 1.530
C11-C12: 1.546
C12-C13: 1.535
C12-C14: 1.531
C12-C15: 1.531
C11-C4: 1.577

angle: value (degrees)
C1-C2-O3: 120.8
C1-C2-C4: 119.4
O3-C2-C4: 119.9
C2-C4-N5: 110.2
C2-C4-C7: 111.5
C2-C4-C11: 106.8
N5-C4-C7: 110.0
N5-C4-C11: 114.3
C7-C4-C11: 103.8
C4-N5-N6: 108.8
C4-C7-N8: 115.6
C4-C7-N9: 102.7
N8-C7-N9: 111.2
C7-N9-C10: 105.6

CC(=O)[C@@]1(NN)CC[C@@H](/C(=N/C(F)(F)c2ncon2)N(C)C)C1

bond: length (Å)
C1-C2: 1.504
C2=O3: 1.216
C2-C4: 1.530
C4-N5: 1.458
N5-N6: 1.433
C4-C7: 1.535
C7-C8: 1.527
C8-C9: 1.544
C9-C10: 1.517
C10=N11: 1.301
N11-C12: 1.383
C12-F13: 1.368
C12-F14: 1.381
C12-C15: 1.511
C15:N16: 1.377
N16:C17: 1.290
C17:O18: 1.331
O18:N19: 1.401
C10-N20: 1.350
N20-C21: 1.453
N20-C22: 1.456
C9-C23: 1.555
C23-C4: 1.528
N19:C15: 1.300

angle: value (degrees)
C1-C2-O3: 121.2
C1-C2-C4: 119.3
O3-C2-C4: 119.4
C2-C4-N5: 111.3
C2-C4-C7: 110.0
C2-C4-C23: 115.3
N5-C4-C7: 107.8
N5-C4-C23: 109.2
C7-C4-C23: 102.6
C4-N5-N6: 110.1
C4-C7-C8: 103.4
C7-C8-C9: 105.3
C8-C9-C10: 112.7
C8-C9-C23: 105.6

CC(=O)[C@@]1(NN)CC[C@H](/C(=N/C(F)(F)c2ncon2)N(C)C)C1

bond: length (Å)
C1-C2: 1.509
C2=O3: 1.214
C2-C4: 1.528
C4-N5: 1.460
N5-N6: 1.431
C4-C7: 1.546
C7-C8: 1.534
C8-C9: 1.527
C9-C10: 1.526
C10=N11: 1.289
N11-C12: 1.388
C12-F13: 1.368
C12-F14: 1.368
C12-C15: 1.513
C15:N16: 1.378
N16:C17: 1.291
C17:O18: 1.331
O18:N19: 1.400
C10-N20: 1.362
N20-C21: 1.449
N20-C22: 1.448
C9-C23: 1.537
C23-C4: 1.543
N19:C15: 1.302

angle: value (degrees)
C1-C2-O3: 120.8
C1-C2-C4: 118.9
O3-C2-C4: 120.4
C2-C4-N5: 110.8
C2-C4-C7: 114.4
C2-C4-C23: 109.3
N5-C4-C7: 110.2
N5-C4-C23: 107.0
C7-C4-C23: 104.8
C4-N5-N6: 109.8
C4-C7-C8: 106.3
C7-C8-C9: 104.7
C8-C9-C10: 113.1
C8-C9-C23: 101.6